Reaction enthalpies from bond strengths, calculated (gas phase, 298.15 K, bond dissociation enthalpies in kJ/mol, ±2 kJ/mol)

C[Si](C)(C)C(=O)CCC=O + C -> C[Si](C)(C)C + O=CCCC=O: ΔH -3 kJ/mol
  broken: Si-C in C[Si](C)(C)C(=O)CCC=O 325, C-H in C 438
  formed: Si-C in C[Si](C)(C)C 389, C-H in O=CCCC=O 377